**Bond lengths and angles (calculated, gas phase, atoms numbered as in the SMILES, hydrogens last)**

**C=C(Cl)[C@@]1(C(C)(C)C)[C@H](Cc2nncc(C)c2S)CC[C@H]1N**

bond	length (Å)
C1=C2	1.330
C2-Cl3	1.766
C2-C4	1.531
C4-C5	1.581
C5-C6	1.536
C5-C7	1.536
C5-C8	1.535
C4-C9	1.570
C9-C10	1.542
C10-C11	1.504
C11:N12	1.336
N12:N13	1.329
N13:C14	1.327
C14:C15	1.393
C15-C16	1.496
C15:C17	1.390
C17-S18	1.758
C9-C19	1.543
C19-C20	1.540
C20-C21	1.531
C21-N22	1.464
C21-C4	1.561
C17:C11	1.408

angle	value (degrees)
C1-C2-Cl3	115.2
C1-C2-C4	128.5
Cl3-C2-C4	116.3
C2-C4-C5	110.1
C2-C4-C9	105.8
C2-C4-C21	110.8
C5-C4-C9	118.1
C5-C4-C21	113.1
C9-C4-C21	98.3
C4-C5-C6	112.4
C4-C5-C7	110.1
C4-C5-C8	113.2
C6-C5-C7	106.9
C6-C5-C8	107.0

**CO[C@@H](C)c1ccc2ccc(C)c(/N=C\c3cscn3)c2c1**

bond	length (Å)
C1-O2	1.411
O2-C3	1.418
C3-C4	1.516
C3-C5	1.511
C5:C6	1.417
C6:C7	1.368
C7:C8	1.419
C8:C9	1.414
C9:C10	1.372
C10:C11	1.413
C11-C12	1.501
C11:C13	1.382
C13-N14	1.410
N14=C15	1.275
C15-C16	1.471
C16:C17	1.374
C17:S18	1.704
S18:C19	1.720
C19:N20	1.298
C13:C21	1.424
C21:C22	1.419
C22:C5	1.371
C21:C8	1.418
N20:C16	1.381

angle	value (degrees)
C1-O2-C3	112.5
O2-C3-C4	106.6
O2-C3-C5	111.7
C4-C3-C5	111.7
C3-C5-C6	119.3
C3-C5-C22	121.1
C6-C5-C22	119.6
C5-C6-C7	120.5
C6-C7-C8	121.0
C7-C8-C9	122.0
C7-C8-C21	118.7
C9-C8-C21	119.3
C8-C9-C10	120.2
C9-C10-C11	121.7

**C[C@@H](C=O)[C@H]1CO1**

bond	length (Å)
C1-C2	1.518
C2-C3	1.513
C3=O4	1.207
C2-C5	1.508
C5-C6	1.460
C6-O7	1.431
O7-C5	1.429

angle	value (degrees)
C1-C2-C3	112.4
C1-C2-C5	111.9
C3-C2-C5	108.5
C2-C3-O4	124.1
C2-C5-C6	121.5
C2-C5-O7	116.1
C6-C5-O7	59.4
C5-C6-O7	59.2
C6-O7-C5	61.4

**NC(=O)[C@H]1CC[C@H](c2cccs2)CC1**

bond	length (Å)
N1-C2	1.360
C2=O3	1.217
C2-C4	1.516
C4-C5	1.529
C5-C6	1.523
C6-C7	1.530
C7-C8	1.497
C8:C9	1.367
C9:C10	1.423
C10:C11	1.364
C11:S12	1.714
C7-C13	1.532
C13-C14	1.523
C14-C4	1.530
S12:C8	1.725

angle	value (degrees)
N1-C2-O3	122.0
N1-C2-C4	115.9
O3-C2-C4	122.1
C2-C4-C5	109.7
C2-C4-C14	109.4
C5-C4-C14	110.4
C4-C5-C6	111.4
C5-C6-C7	111.4
C6-C7-C8	112.5
C6-C7-C13	109.9
C8-C7-C13	112.0
C7-C8-C9	127.9
C7-C8-S12	121.7
C9-C8-S12	110.4

**CC(C)(C)[C@@H](O)C(=O)OCCl**

bond	length (Å)
C1-C2	1.526
C2-C3	1.527
C2-C4	1.528
C2-C5	1.550
C5-O6	1.409
C5-C7	1.512
C7=O8	1.202
C7-O9	1.352
O9-C10	1.407
C10-Cl11	1.777

angle	value (degrees)
C1-C2-C3	109.9
C1-C2-C4	109.7
C1-C2-C5	110.4
C3-C2-C4	109.0
C3-C2-C5	110.9
C4-C2-C5	106.8
C2-C5-O6	111.8
C2-C5-C7	112.5
O6-C5-C7	107.9
C5-C7-O8	123.6
C5-C7-O9	112.6
O8-C7-O9	123.7
C7-O9-C10	115.4
O9-C10-Cl11	110.9

**CC(C)(C)C[C@@H](O)CS(C)(=O)=O**

bond	length (Å)
C1-C2	1.528
C2-C3	1.529
C2-C4	1.527
C2-C5	1.540
C5-C6	1.521
C6-O7	1.410
C6-C8	1.530
C8-S9	1.775
S9-C10	1.767
S9=O11	1.442
S9=O12	1.431

angle	value (degrees)
C1-C2-C3	108.5
C1-C2-C4	109.6
C1-C2-C5	111.7
C3-C2-C4	109.0
C3-C2-C5	107.1
C4-C2-C5	110.9
C2-C5-C6	117.4
C5-C6-O7	109.4
C5-C6-C8	109.1
O7-C6-C8	110.8
C6-C8-S9	113.9
C8-S9-C10	104.4
C8-S9-O11	107.8
C8-S9-O12	108.6